**Geometry and vibrations, calculated (isolated molecules, Å, at the energy minimum)**

NN[C@H]1CC[C@H](CO[C@@H]2CCCS[C@H]2O)S[C@H]1N, C11H23N3O2S2

41
C11H23N3O2S2
C -0.042 -4.204 2.756
H -2.034 3.386 -1.034
C -0.289 -0.818 -0.732
H 0.038 -4.178 3.845
H -1.366 -0.989 -0.617
H 1.067 0.811 -0.850
N -0.803 4.985 -1.492
N 1.074 3.604 0.248
S 0.806 -5.351 0.409
H -1.724 1.049 -2.059
H 0.767 -6.213 2.594
H 1.457 3.458 1.172
H 0.042 -1.303 -1.653
H 2.135 -3.342 0.379
H 1.717 -3.989 -1.787
O 0.406 -1.334 0.386
H -0.867 3.084 -3.186
C 0.124 -2.689 0.691
C 0.951 -5.213 2.205
H 1.191 -2.451 2.512
H 1.618 3.027 -0.380
C -0.017 0.669 -0.826
H -0.521 -2.100 2.624
C 0.201 -2.803 2.208
C -0.962 3.581 -1.123
H 0.668 2.928 -2.368
H -2.357 5.957 -0.748
H -1.215 5.651 0.384
N -1.361 5.927 -0.582
C -0.322 3.214 0.225
S -0.670 1.473 0.665
H 1.975 -4.936 2.464
H -0.243 0.708 -2.951
H -1.053 -4.533 2.511
H -0.874 -2.961 0.330
C -0.405 2.736 -2.262
H -0.829 3.759 1.023
C 1.135 -3.601 0.016
H 0.186 5.196 -1.533
C -0.648 1.243 -2.087
O 1.044 -3.438 -1.378

Harmonic vibrations (cm^-1): 10, 26, 33, 48, 75, 101, 122, 138, 147, 174, 215, 225, 239, 263, 276, 286, 311, 320, 326, 341, 354, 363, 385, 390, 431, 434, 455, 500, 525, 552, 587, 613, 667, 701, 750, 779, 807, 831, 847, 886, 897, 905, 909, 931, 952, 962, 998, 1020, 1044, 1057, 1071, 1073, 1091, 1106, 1111, 1121, 1138, 1149, 1150, 1161, 1169, 1180, 1221, 1231, 1236, 1248, 1253, 1268, 1285, 1291, 1307, 1313, 1320, 1331, 1339, 1345, 1354, 1370, 1384, 1390, 1392, 1395, 1408, 1428, 1440, 1472, 1484, 1487, 1499, 1504, 1522, 1535, 1664, 1672, 2991, 3009, 3015, 3019, 3021, 3027, 3035, 3036, 3041, 3045, 3060, 3065, 3073, 3083, 3095, 3099, 3112, 3444, 3509, 3523, 3571, 3590, 3819
Zero-point energy: 223.6 kcal/mol
Entropy at 298.15 K (vibrations below 60 cm^-1 counted as 60): 598.0 J/(mol K)
Rotational constants (GHz): 1.034, 0.122, 0.114

N[C@H](C(=O)O)C(=O)OCC=O, C5H7NO5

18
C5H7NO5
H 1.379 2.539 1.429
C -0.103 -0.670 -1.146
O -1.671 2.155 1.358
O 0.580 1.111 0.251
O -0.358 -0.682 1.235
H 1.061 1.007 2.269
C 0.014 -0.097 0.251
N -1.223 -1.586 -1.281
C 0.678 1.712 1.530
O 1.028 -2.521 -2.172
H -1.408 -2.010 -0.378
C -0.656 2.241 1.997
H -0.633 2.730 2.986
O 2.293 -0.954 -1.211
H 0.058 -2.643 -2.206
C 1.215 -1.390 -1.498
H -0.196 0.149 -1.857
H -2.059 -1.093 -1.557

Harmonic vibrations (cm^-1): 38, 51, 58, 103, 145, 160, 238, 304, 315, 338, 365, 384, 524, 555, 667, 690, 743, 773, 823, 851, 874, 898, 918, 1003, 1089, 1114, 1131, 1210, 1227, 1239, 1298, 1326, 1392, 1405, 1424, 1432, 1463, 1670, 1792, 1810, 1848, 2948, 3068, 3104, 3128, 3491, 3521, 3596
Zero-point energy: 83.7 kcal/mol
Entropy at 298.15 K (vibrations below 60 cm^-1 counted as 60): 439.2 J/(mol K)
Rotational constants (GHz): 2.412, 0.656, 0.569

COC(=O)/C=C(/c1ccc(N)cc1)C1CC1, C13H15NO2

31
C13H15NO2
H -0.232 -3.004 2.193
H -3.922 3.933 0.272
H -0.981 3.204 2.209
H 4.427 -1.968 -2.781
C -1.838 0.681 -0.575
N -3.315 3.663 1.028
H 0.645 -2.704 -0.091
O 3.585 -0.443 -1.652
C 4.712 -1.235 -2.031
C 1.471 -0.233 -0.757
C -0.606 -2.155 1.641
O 2.624 -2.347 -0.959
H 5.436 -0.536 -2.435
C -2.706 1.728 -0.301
C -0.040 -1.947 0.249
C -0.355 1.456 1.136
H -2.896 4.468 1.465
H 5.120 -1.754 -1.168
C -1.472 -2.389 0.450
C 2.570 -1.148 -1.107
H -0.804 -1.269 2.226
H -2.262 -1.678 0.269
C -0.648 0.527 0.138
H 1.644 0.803 -1.009
H -3.620 1.834 -0.871
C 0.306 -0.573 -0.167
C -2.412 2.650 0.706
H 0.565 1.357 1.695
H -2.078 -0.013 -1.369
C -1.224 2.500 1.423
H -1.694 -3.407 0.170

Harmonic vibrations (cm^-1): 22, 43, 53, 62, 75, 134, 150, 166, 180, 219, 258, 279, 284, 306, 348, 373, 392, 416, 446, 531, 591, 632, 635, 689, 704, 730, 751, 761, 791, 832, 834, 845, 849, 885, 894, 909, 955, 956, 976, 1004, 1035, 1053, 1064, 1086, 1091, 1143, 1151, 1158, 1185, 1197, 1208, 1212, 1224, 1226, 1306, 1312, 1323, 1353, 1354, 1432, 1459, 1470, 1477, 1495, 1508, 1509, 1556, 1624, 1655, 1669, 1676, 1765, 3062, 3142, 3146, 3157, 3170, 3171, 3176, 3188, 3190, 3196, 3234, 3239, 3254, 3567, 3670
Zero-point energy: 160.8 kcal/mol
Entropy at 298.15 K (vibrations below 60 cm^-1 counted as 60): 528.0 J/(mol K)
Rotational constants (GHz): 0.962, 0.269, 0.230

COC(=O)/C=C(\c1ccc(N)cc1)C1CC1, C13H15NO2

31
C13H15NO2
C -1.317 -0.223 0.795
H 3.842 -1.666 -0.138
C 2.352 -0.457 1.008
H -3.284 -3.423 -1.552
C -2.416 -0.996 0.459
C 1.126 0.311 0.668
O -0.575 2.188 -0.822
H -2.463 2.960 -0.446
H 3.790 1.240 0.931
H 1.064 -1.877 -0.933
H 2.178 -1.307 1.655
C 1.103 1.653 0.745
H -0.877 -3.248 -1.545
N -3.370 -2.904 -0.694
H -2.041 2.584 -2.140
H -3.389 -0.762 0.872
C -1.686 3.002 -1.205
C -0.003 2.545 0.339
C 0.090 -1.622 -0.539
H 1.936 2.182 1.187
C -2.276 -2.090 -0.399
H -1.444 0.610 1.476
H -4.262 -2.444 -0.629
H -1.374 4.035 -1.336
C -0.046 -0.509 0.292
C 3.386 -0.689 -0.074
C -1.006 -2.396 -0.889
H 3.216 -0.192 -1.017
H 4.377 -0.210 1.856
O -0.335 3.525 0.965
C 3.705 0.180 1.107

Harmonic vibrations (cm^-1): 33, 43, 60, 67, 78, 111, 146, 156, 185, 218, 246, 289, 291, 320, 339, 381, 412, 419, 490, 516, 557, 613, 634, 661, 671, 728, 751, 764, 794, 830, 833, 840, 851, 859, 891, 906, 938, 962, 980, 1027, 1040, 1052, 1080, 1089, 1094, 1134, 1138, 1147, 1183, 1200, 1206, 1215, 1220, 1248, 1309, 1311, 1320, 1348, 1357, 1427, 1464, 1471, 1476, 1494, 1506, 1514, 1558, 1623, 1655, 1670, 1673, 1768, 3060, 3140, 3143, 3157, 3163, 3168, 3171, 3175, 3185, 3198, 3199, 3234, 3249, 3569, 3672
Zero-point energy: 160.6 kcal/mol
Entropy at 298.15 K (vibrations below 60 cm^-1 counted as 60): 527.8 J/(mol K)
Rotational constants (GHz): 0.614, 0.434, 0.283